**Reaction enthalpies from bond strengths, calculated (gas phase, 298.15 K, bond dissociation enthalpies in kJ/mol, ±2 kJ/mol)**

Nc1ncc([N+](=O)[O-])cn1 + methane (C) -> Cc1nc(N)ncc1[N+](=O)[O-] + hydrogen ([H][H])
Broken: C-H in Nc1ncc([N+](=O)[O-])cn1 455.3, C-H in methane (C) 438.0
Formed: C-C in Cc1nc(N)ncc1[N+](=O)[O-] 423.2, H-H in hydrogen ([H][H]) 435.4
ΔH = 893.3 - 858.6 = 34.7 kJ/mol